# Computed enthalpies of homolysis (isolated molecules, 298.15 K, machine-learned potential, ±0.6 kcal/mol)

## CCCCc1cccc(C(=O)OC)c1

bond  radicals formed                                    enthalpy of homolysis (kcal/mol)
C-C   [CH3] (methyl radical) + [CH2]CCc1cccc(C(=O)OC)c1  89.7
C-C   [CH2]C (ethyl radical) + [CH2]Cc1cccc(C(=O)OC)c1   89.2
C-C   [CH2]CC + [CH2]c1cccc(C(=O)OC)c1                   77.7
C-C   [CH2]CCC + COC(=O)c1c[c]ccc1                       103.3
C-C   CCCCc1c[c]ccc1 + CO[C]=O                           107.8
C-O   CCCCc1cccc([C]=O)c1 + C[O] (methoxy radical)       100.4
C-O   CCCCc1cccc(C([O])=O)c1 + [CH3] (methyl radical)    87.3
C-H   [CH2]CCCc1cccc(C(=O)OC)c1 + [H] (hydrogen atom)    101.5
C-H   C[CH]CCc1cccc(C(=O)OC)c1 + [H] (hydrogen atom)     98.8
C-H   CC[CH]Cc1cccc(C(=O)OC)c1 + [H] (hydrogen atom)     99.3
C-H   CCC[CH]c1cccc(C(=O)OC)c1 + [H] (hydrogen atom)     88.2
C-H   CCCCc1[c]ccc(C(=O)OC)c1 + [H] (hydrogen atom)      112.6
C-H   CCCCc1c[c]cc(C(=O)OC)c1 + [H] (hydrogen atom)      112.8
C-H   CCCCc1cc[c]c(C(=O)OC)c1 + [H] (hydrogen atom)      113.9
C-H   [CH2]OC(=O)c1cccc(CCCC)c1 + [H] (hydrogen atom)    99.1
C-H   CCCCc1[c]c(C(=O)OC)ccc1 + [H] (hydrogen atom)      113.5

## CCCCc1cccc(C(N)=O)c1

bond  radicals formed                                   enthalpy of homolysis (kcal/mol)
C-C   [CH3] (methyl radical) + [CH2]CCc1cccc(C(N)=O)c1  89.6
C-C   [CH2]C (ethyl radical) + [CH2]Cc1cccc(C(N)=O)c1   89.3
C-C   [CH2]CC + [CH2]c1cccc(C(N)=O)c1                   77.6
C-C   [CH2]CCC + NC(=O)c1c[c]ccc1                       103.2
C-C   CCCCc1c[c]ccc1 + N[C]=O                           100.6
C-N   CCCCc1cccc([C]=O)c1 + [NH2] (amino radical)       97.9
C-H   [CH2]CCCc1cccc(C(N)=O)c1 + [H] (hydrogen atom)    101.5
C-H   C[CH]CCc1cccc(C(N)=O)c1 + [H] (hydrogen atom)     98.9
C-H   CC[CH]Cc1cccc(C(N)=O)c1 + [H] (hydrogen atom)     99.3
C-H   CCC[CH]c1cccc(C(N)=O)c1 + [H] (hydrogen atom)     88.0
C-H   CCCCc1[c]ccc(C(N)=O)c1 + [H] (hydrogen atom)      112.7
C-H   CCCCc1c[c]cc(C(N)=O)c1 + [H] (hydrogen atom)      112.7
C-H   CCCCc1cc[c]c(C(N)=O)c1 + [H] (hydrogen atom)      111.0
N-H   CCCCc1cccc(C([NH])=O)c1 + [H] (hydrogen atom)     110.3
C-H   CCCCc1[c]c(C(N)=O)ccc1 + [H] (hydrogen atom)      110.7

## CCCCc1cccc(C2CC2)c1

bond  radicals formed                                  enthalpy of homolysis (kcal/mol)
C-C   [CH3] (methyl radical) + [CH2]CCc1cccc(C2CC2)c1  89.5
C-C   [CH2]C (ethyl radical) + [CH2]Cc1cccc(C2CC2)c1   89.0
C-C   [CH2]CC + [CH2]c1cccc(C2CC2)c1                   77.1
C-C   [CH2]CCC + [c]1cccc(C2CC2)c1                     102.5
C-C   CCCCc1c[c]ccc1 + [CH]1CC1                        112.3
C-H   [CH2]CCCc1cccc(C2CC2)c1 + [H] (hydrogen atom)    101.3
C-H   C[CH]CCc1cccc(C2CC2)c1 + [H] (hydrogen atom)     98.7
C-H   CC[CH]Cc1cccc(C2CC2)c1 + [H] (hydrogen atom)     99.3
C-H   CCC[CH]c1cccc(C2CC2)c1 + [H] (hydrogen atom)     88.8
C-H   CCCCc1[c]ccc(C2CC2)c1 + [H] (hydrogen atom)      112.9
C-H   CCCCc1c[c]cc(C2CC2)c1 + [H] (hydrogen atom)      112.3
C-H   CCCCc1cc[c]c(C2CC2)c1 + [H] (hydrogen atom)      112.3
C-H   CCCCc1cccc([C]2CC2)c1 + [H] (hydrogen atom)      97.5
C-H   CCCCc1cccc(C2[CH]C2)c1 + [H] (hydrogen atom)     108.1
C-H   CCCCc1[c]c(C2CC2)ccc1 + [H] (hydrogen atom)      111.7

## CCCCc1cccc(Cc2ccccc2)c1

bond  radicals formed                                      enthalpy of homolysis (kcal/mol)
C-C   [CH3] (methyl radical) + [CH2]CCc1cccc(Cc2ccccc2)c1  89.7
C-C   [CH2]C (ethyl radical) + [CH2]Cc1cccc(Cc2ccccc2)c1   89.6
C-C   [CH2]CC + [CH2]c1cccc(Cc2ccccc2)c1                   77.6
C-C   [CH2]CCC + [c]1cccc(Cc2ccccc2)c1                     103.2
C-C   CCCCc1c[c]ccc1 + [CH2]c1ccccc1 (benzyl radical)      91.0
C-C   [CH2]c1cccc(CCCC)c1 + [c]1ccccc1 (phenyl radical)    91.0
C-H   [CH2]CCCc1cccc(Cc2ccccc2)c1 + [H] (hydrogen atom)    100.5
C-H   C[CH]CCc1cccc(Cc2ccccc2)c1 + [H] (hydrogen atom)     98.4
C-H   CC[CH]Cc1cccc(Cc2ccccc2)c1 + [H] (hydrogen atom)     99.1
C-H   CCC[CH]c1cccc(Cc2ccccc2)c1 + [H] (hydrogen atom)     88.4
C-H   CCCCc1[c]ccc(Cc2ccccc2)c1 + [H] (hydrogen atom)      112.7
C-H   CCCCc1c[c]cc(Cc2ccccc2)c1 + [H] (hydrogen atom)      112.3
C-H   CCCCc1cc[c]c(Cc2ccccc2)c1 + [H] (hydrogen atom)      112.8
C-H   CCCCc1cccc([CH]c2ccccc2)c1 + [H] (hydrogen atom)     83.2
C-H   CCCCc1cccc(Cc2[c]cccc2)c1 + [H] (hydrogen atom)      112.6
C-H   CCCCc1cccc(Cc2c[c]ccc2)c1 + [H] (hydrogen atom)      112.4
C-H   CCCCc1cccc(Cc2cc[c]cc2)c1 + [H] (hydrogen atom)      112.8
C-H   CCCCc1[c]c(Cc2ccccc2)ccc1 + [H] (hydrogen atom)      112.2